Reaction thermochemistry (computed, isolated molecules, 298.15 K, from a machine-learned potential, ±3 kJ/mol):

| reaction | ΔH (kJ/mol) | Gibbs energy of reaction (kJ/mol) |
| --- | --- | --- |
| CC(=O)OCCCCCBr + Cl (hydrogen chloride) = CC(=O)OCCCCCCl + Br (hydrogen bromide) | 9.4 | 9.2 |
| CC(=O)OCCCCCBr + ClCl (chlorine) = CC(=O)OCCCC(Cl)CBr + Cl (hydrogen chloride) | -127.4 | -123.2 |
| CC(=O)OCCCCCBr = C=CCCCOC(C)=O + Br (hydrogen bromide) | 71.6 | 24.0 |
| CC(=O)OCCCCCBr + C (methane) = CCCCBr + CCOC(C)=O (ethyl acetate) | 11.9 | -1.9 |
| CSCC(=O)Nc1cccc(C(C)C)c1 + ClCl (chlorine) = CSCC(=O)Nc1cc(Cl)cc(C(C)C)c1 + Cl (hydrogen chloride) | -123.8 | -121.0 |
| CSCC(=O)Nc1cccc(C(C)C)c1 + ClCl (chlorine) = CSCC(=O)Nc1cccc(C(C)CCl)c1 + Cl (hydrogen chloride) | -121.3 | -118.4 |
| CSCC(=O)Nc1cccc(C(C)C)c1 + C (methane) = CC(C)c1cccc(NC=O)c1 + CCSC | 43.9 | 31.9 |
| CSCC(=O)Nc1cccc(C(C)C)c1 + O[N+](=O)[O-] (nitric acid) = CSCC(=O)Nc1cc(C(C)C)ccc1[N+](=O)[O-] + O (water) | -125.1 | -117.4 |
| CC(C)C1CC(C(F)(F)F)OC1=O + C (methane) = CC (ethane) + CCC1CC(C(F)(F)F)OC1=O | 16.9 | 11.9 |
| CC(C)C1CC(C(F)(F)F)OC1=O + C (methane) = CC1CC(C(C)C)C(=O)O1 + FC(F)F (fluoroform) | 15.5 | 7.6 |
| CC(C)C1CC(C(F)(F)F)OC1=O + ClCl (chlorine) = CC(C)C1(Cl)CC(C(F)(F)F)OC1=O + Cl (hydrogen chloride) | -117.2 | -113.4 |
| CC(C)C1CC(C(F)(F)F)OC1=O + ClCl (chlorine) = CC(C)(Cl)C1CC(C(F)(F)F)OC1=O + Cl (hydrogen chloride) | -134.1 | -129.0 |